**Calculated reaction thermochemistry (gas phase, 298.15 K, from a machine-learned potential, ±2 kJ/mol)**

reaction	type	heat of reaction (kJ/mol)
O=C(CCCCO)OO = C=CCCC(=O)OO + water (O)	loss of water	37
FC1CSCN1 + hydrogen peroxide (OO) = O=S1CNC(F)C1 + water (O)	oxidation of the sulfur atom with hydrogen peroxide	-210
C#CCNC(=O)CCN + chlorine (ClCl) = C#CC(Cl)NC(=O)CCN + hydrogen chloride (Cl)	chlorination of a saturated carbon	-120
CC(=N)C(C)(C)C + methane (C) = ethane (CC) + CC(C)(C)C=N	exchange of groups with methane	26
O=[N+]([O-])COCS + chlorine (ClCl) = O=[N+]([O-])COC(S)Cl + hydrogen chloride (Cl)	chlorination of a saturated carbon	-112
CC(O)N=[N+]=[N-] + chlorine (ClCl) = CC(O)(Cl)N=[N+]=[N-] + hydrogen chloride (Cl)	chlorination of a saturated carbon	-136
C#CC1CN(S)CCO1 + chlorine (ClCl) = C#CC1OCCN(S)C1Cl + hydrogen chloride (Cl)	chlorination of a saturated carbon	-134